Calculated positions (Å) and forces (eV/Å, ±0.009), one bond to hydrogen stretched or pressed. Atoms in the order of the SMILES, hydrogens last

molecule	bond	relaxed length (Å)	length (Å)	force on H, away from its neighbour (eV/Å)	energy above the relaxed shape (eV)
O=[N+]([O-])c1ccc([C@@H]2CN2[N+](=O)[O-])cc1	C14–H21	1.082	1.298	-4.228	0.560
CCC(=C=O)CCCO	C7–H17	1.090	1.418	-4.394	0.976
COC(=O)C[C@@H](C)O	C1–H10	1.087	1.196	-2.686	0.162
CS/C=C/C=C/C=C/c1ccc(C#N)cc1	C8–H25	1.085	1.302	-4.076	0.545
C#CCC(=O)OC(=O)CCC(C)=O	C10–H20	1.090	1.199	-2.631	0.158
CC(=O)C[C@@H](C=O)CC(N)=O	C4–H16	1.089	0.958	6.464	0.374

O=[N+]([O-])c1ccc([C@@H]2CN2[N+](=O)[O-])cc1:

O1: at (-2.790, -3.264, 1.873); force (0.004, 0.022, -0.027)
N2: at (-2.843, -2.790, 0.748); force (-0.025, -0.046, 0.014)
O3: at (-3.662, -3.103, -0.104); force (0.032, 0.026, 0.024)
C4: at (-1.846, -1.773, 0.391); force (-0.020, 0.023, -0.064)
C5: at (-1.886, -1.216, -0.877); force (-0.004, -0.010, 0.007)
C6: at (-0.939, -0.256, -1.204); force (-0.029, -0.031, 0.028)
C7: at (0.027, 0.131, -0.277); force (0.178, 0.092, 0.146)
C8: at (1.050, 1.129, -0.675); force (0.049, 0.024, -0.007)
C9: at (2.519, 0.885, -0.515); force (-0.045, -0.004, 0.012)
N10: at (1.810, 1.772, 0.398); force (0.016, 0.020, -0.017)
N11: at (2.057, 3.163, 0.171); force (-0.034, -0.011, -0.012)
O12: at (3.217, 3.511, 0.176); force (0.030, 0.005, 0.001)
O13: at (1.074, 3.866, 0.068); force (-0.002, 0.006, 0.002)
C14: at (0.038, -0.443, 0.993); force (2.587, 1.099, 2.553)
C15: at (-0.902, -1.401, 1.336); force (0.120, 0.005, 0.226)
H16: at (-2.644, -1.531, -1.576); force (0.002, 0.002, 0.000)
H17: at (-0.955, 0.197, -2.185); force (0.010, 0.008, -0.002)
H18: at (0.774, 1.781, -1.494); force (-0.005, -0.008, 0.012)
H19: at (2.860, -0.032, -0.058); force (-0.002, -0.004, 0.006)
H20: at (3.188, 1.351, -1.223); force (0.014, 0.010, -0.013)
H21: at (0.921, -0.058, 1.863); force (-2.868, -1.231, -2.853)
H22: at (-0.918, -1.856, 2.315); force (-0.013, 0.003, -0.035)

CCC(=C=O)CCCO:

C1: at (2.652, -0.471, -0.322); force (0.001, 0.013, 0.005)
C2: at (1.459, -0.818, 0.562); force (0.016, -0.014, 0.019)
C3: at (0.174, -0.971, -0.220); force (-0.003, 0.016, 0.084)
C4: at (-0.498, -2.097, -0.138); force (-0.024, 0.026, -0.006)
O5: at (-1.091, -3.100, -0.066); force (0.020, 0.007, -0.004)
C6: at (-0.376, 0.159, -1.058); force (-0.125, 0.241, -0.222)
C7: at (-0.716, 1.400, -0.230); force (-1.183, 2.402, -2.138)
C8: at (-1.764, 1.127, 0.825); force (-0.186, 0.292, -0.298)
O9: at (-2.932, 0.658, 0.161); force (0.009, -0.011, 0.052)
H10: at (2.814, -1.244, -1.072); force (0.000, -0.003, -0.007)
H11: at (3.557, -0.375, 0.276); force (0.001, 0.000, -0.003)
H12: at (2.496, 0.475, -0.841); force (0.002, -0.012, -0.004)
H13: at (1.331, -0.037, 1.317); force (0.000, -0.005, 0.003)
H14: at (1.663, -1.739, 1.110); force (0.002, 0.015, -0.009)
H15: at (0.353, 0.430, -1.824); force (-0.005, -0.005, 0.010)
H16: at (-1.273, -0.173, -1.576); force (-0.001, -0.004, -0.009)
H17: at (-1.187, 2.417, -1.098); force (1.467, -3.134, 2.708)
H18: at (0.179, 1.785, 0.262); force (-0.075, 0.230, -0.168)
H19: at (-1.399, 0.373, 1.527); force (0.081, -0.030, -0.029)
H20: at (-1.979, 2.043, 1.381); force (0.007, -0.016, 0.010)
H21: at (-3.573, 0.393, 0.821); force (-0.002, -0.006, 0.004)

COC(=O)C[C@@H](C)O:

C1: at (3.316, 0.197, -0.070); force (0.196, -0.164, 2.397)
O2: at (2.005, 0.687, -0.377); force (0.139, -0.049, 0.066)
C3: at (1.005, -0.103, 0.029); force (-0.047, -0.012, 0.011)
O4: at (1.185, -1.139, 0.627); force (-0.003, 0.000, -0.001)
C5: at (-0.338, 0.450, -0.358); force (-0.004, -0.002, -0.015)
C6: at (-1.483, -0.249, 0.363); force (-0.010, 0.020, -0.001)
C7: at (-2.817, 0.345, -0.028); force (0.002, 0.009, -0.016)
O8: at (-1.524, -1.625, 0.034); force (0.002, -0.005, -0.002)
H9: at (3.474, -0.775, -0.531); force (-0.012, -0.007, 0.107)
H10: at (3.453, 0.096, 1.114); force (-0.285, 0.214, -2.662)
H11: at (4.002, 0.931, -0.474); force (0.011, 0.018, 0.083)
H12: at (-0.454, 0.318, -1.436); force (0.003, -0.001, 0.011)
H13: at (-0.342, 1.523, -0.162); force (0.001, 0.000, 0.004)
H14: at (-1.335, -0.132, 1.443); force (0.001, -0.006, 0.007)
H15: at (-2.864, 1.401, 0.234); force (0.003, -0.005, 0.001)
H16: at (-2.969, 0.242, -1.102); force (0.000, -0.004, 0.007)
H17: at (-3.620, -0.180, 0.484); force (-0.005, -0.002, 0.004)
H18: at (-0.681, -1.994, 0.319); force (0.004, -0.004, -0.003)

CS/C=C/C=C/C=C/c1ccc(C#N)cc1:

C1: at (5.052, 0.082, -5.222); force (-0.005, 0.007, 0.005)
S2: at (3.463, -0.765, -5.180); force (0.006, 0.001, 0.002)
C3: at (2.975, -0.408, -3.548); force (-0.005, -0.004, -0.019)
C4: at (1.693, -0.433, -3.139); force (-0.019, 0.002, 0.005)
C5: at (1.310, -0.244, -1.763); force (0.006, -0.003, -0.020)
C6: at (0.033, -0.281, -1.325); force (0.028, 0.002, 0.012)
C7: at (-0.335, -0.093, 0.054); force (-0.244, -0.061, -0.259)
C8: at (-1.609, -0.136, 0.494); force (-2.545, -0.579, -2.400)
C9: at (-2.056, 0.039, 1.872); force (-0.234, -0.051, -0.149)
C10: at (-3.427, -0.026, 2.150); force (-0.034, 0.009, 0.062)
C11: at (-3.912, 0.130, 3.439); force (0.024, -0.005, -0.021)
C12: at (-3.020, 0.354, 4.488); force (0.028, 0.012, 0.004)
C13: at (-3.507, 0.517, 5.826); force (0.007, -0.011, -0.030)
N14: at (-3.900, 0.647, 6.908); force (-0.009, 0.007, 0.027)
C15: at (-1.646, 0.422, 4.231); force (-0.047, -0.005, -0.010)
C16: at (-1.176, 0.266, 2.940); force (0.035, 0.003, -0.014)
H17: at (5.508, -0.156, -6.179); force (-0.001, 0.005, 0.006)
H18: at (5.696, -0.279, -4.423); force (-0.002, 0.000, -0.007)
H19: at (4.921, 1.159, -5.143); force (0.003, -0.012, -0.001)
H20: at (3.775, -0.218, -2.840); force (0.009, -0.001, 0.006)
H21: at (0.904, -0.611, -3.861); force (0.013, 0.002, 0.011)
H22: at (2.106, -0.063, -1.046); force (0.014, 0.002, 0.005)
H23: at (-0.766, -0.465, -2.036); force (-0.007, 0.003, 0.022)
H24: at (0.476, 0.087, 0.750); force (-0.021, 0.005, 0.046)
H25: at (-2.551, -0.352, -0.379); force (2.955, 0.670, 2.727)
H26: at (-4.120, -0.202, 1.338); force (0.018, 0.000, -0.010)
H27: at (-4.972, 0.077, 3.638); force (0.003, 0.001, 0.000)
H28: at (-0.960, 0.597, 5.046); force (0.005, 0.000, 0.000)
H29: at (-0.112, 0.320, 2.764); force (0.016, 0.001, 0.001)

C#CCC(=O)OC(=O)CCC(C)=O:

C1: at (-2.181, -4.520, 2.269); force (0.027, 0.029, -0.056)
C2: at (-1.767, -3.891, 1.330); force (-0.031, -0.029, 0.049)
C3: at (-1.278, -3.132, 0.189); force (0.019, -0.008, 0.000)
C4: at (-0.227, -2.110, 0.560); force (-0.025, -0.014, -0.062)
O5: at (0.202, -1.886, 1.651); force (0.022, 0.011, 0.048)
O6: at (0.192, -1.493, -0.582); force (0.005, 0.000, 0.015)
C7: at (0.982, -0.343, -0.545); force (0.014, -0.014, -0.043)
O8: at (1.751, -0.183, -1.441); force (-0.016, -0.022, 0.017)
C9: at (0.744, 0.635, 0.573); force (0.097, 0.022, -0.041)
C10: at (1.090, 2.038, 0.115); force (2.208, 0.111, -0.722)
C11: at (0.176, 2.510, -0.997); force (0.082, -0.005, -0.048)
C12: at (0.519, 3.824, -1.640); force (-0.026, 0.021, -0.038)
O13: at (-0.778, 1.847, -1.344); force (0.031, 0.004, 0.031)
H14: at (-2.539, -5.075, 3.099); force (-0.005, -0.003, 0.008)
H15: at (-0.844, -3.792, -0.564); force (0.000, 0.007, 0.005)
H16: at (-2.091, -2.601, -0.307); force (-0.008, 0.007, 0.000)
H17: at (1.364, 0.333, 1.415); force (-0.001, -0.001, 0.009)
H18: at (-0.291, 0.575, 0.899); force (-0.008, 0.016, -0.002)
H19: at (0.999, 2.740, 0.947); force (0.092, 0.003, -0.032)
H20: at (2.225, 2.102, -0.266); force (-2.494, -0.132, 0.827)
H21: at (-0.266, 4.118, -2.330); force (0.015, -0.007, 0.026)
H22: at (0.666, 4.594, -0.883); force (0.006, 0.002, 0.002)
H23: at (1.459, 3.717, -2.182); force (-0.003, 0.001, 0.004)

CC(=O)C[C@@H](C=O)CC(N)=O:

C1: at (-2.351, -1.364, -0.494); force (0.012, -0.007, -0.028)
C2: at (-1.208, -0.437, -0.774); force (0.033, 0.087, -0.064)
O3: at (-1.349, 0.761, -0.906); force (-0.043, 0.031, 0.000)
C4: at (0.167, -1.057, -0.925); force (-0.407, 5.134, -3.402)
C5: at (1.301, -0.098, -0.561); force (-0.025, 0.091, -0.039)
C6: at (1.172, 1.240, -1.256); force (0.018, -0.005, 0.015)
O7: at (1.444, 2.297, -0.735); force (0.003, 0.005, -0.002)
C8: at (1.517, 0.053, 0.948); force (0.012, 0.034, -0.011)
C9: at (0.239, 0.423, 1.673); force (-0.043, -0.010, 0.034)
N10: at (0.045, 1.747, 1.876); force (0.041, -0.019, -0.034)
O11: at (-0.553, -0.434, 2.039); force (0.033, 0.023, -0.023)
H12: at (-3.295, -0.844, -0.616); force (0.006, -0.004, 0.003)
H13: at (-2.247, -1.710, 0.535); force (0.002, -0.008, 0.024)
H14: at (-2.306, -2.236, -1.148); force (-0.006, 0.009, 0.009)
H15: at (0.249, -1.356, -1.975); force (-0.010, 0.087, -0.039)
H16: at (0.227, -1.858, -0.403); force (0.411, -5.393, 3.539)
H17: at (2.222, -0.522, -0.978); force (0.011, -0.004, -0.010)
H18: at (0.892, 1.195, -2.321); force (-0.005, -0.004, -0.003)
H19: at (1.843, -0.901, 1.356); force (0.007, -0.018, 0.017)
H20: at (2.290, 0.799, 1.122); force (-0.022, -0.024, -0.005)
H21: at (-0.874, 2.023, 2.172); force (-0.021, 0.002, 0.005)
H22: at (0.566, 2.388, 1.298); force (-0.009, -0.006, 0.012)